**Heats of reaction, computed (gas phase, 298.15 K, ±3 kJ/mol)**

| reaction | type | heat of reaction (kJ/mol) |
| --- | --- | --- |
| C#Cc1cccnc1C + ClCl = C#Cc1cc(Cl)cnc1C + Cl | chlorination of the aromatic ring | -117 |
| C#Cc1cccnc1C + ClCl = C#Cc1cccnc1CCl + Cl | chlorination of a saturated carbon | -108 |